# Bond dissociation enthalpy by substituent, computed (gas phase, 298.15 K, ±2 kJ/mol)

| substituent | molecule | product | bond dissociation enthalpy (kJ/mol) |
| --- | --- | --- | --- |
| methylthio | CSCCC(N)=O | CSC[CH]C(N)=O + [H] | 387 |
| 2-hydroxyethyl | NC(=O)CCCCO | NC(=O)[CH]CCCO + [H] | 389 |
| methylsulfinyl | CS(=O)CCC(N)=O | CS(=O)C[CH]C(N)=O + [H] | 391 |
| isopropyl | CC(C)CCC(N)=O | CC(C)C[CH]C(N)=O + [H] | 392 |
| H | CCC(N)=O | C[CH]C(N)=O + [H] | 392 |
| 2-oxopropyl | CC(=O)CCCC(N)=O | CC(=O)CC[CH]C(N)=O + [H] | 396 |
| carboxymethyl | NC(=O)CCCC(=O)O | NC(=O)[CH]CCC(=O)O + [H] | 396 |
| carboxy | NC(=O)CCC(=O)O | NC(=O)[CH]CC(=O)O + [H] | 396 |
| chloromethyl | NC(=O)CCCCl | NC(=O)[CH]CCCl + [H] | 399 |
| aminomethyl | NCCCC(N)=O | NCC[CH]C(N)=O + [H] | 400 |
| acetyl | CC(=O)CCC(N)=O | CC(=O)C[CH]C(N)=O + [H] | 401 |
| methoxy | COCCC(N)=O | COC[CH]C(N)=O + [H] | 406 |

| substituent | molecule | product | bond dissociation enthalpy (kJ/mol) |
| --- | --- | --- | --- |
| aminomethyl | COC(=O)C(N)C(=O)NCCN | COC(=O)C([NH])C(=O)NCCN + [H] | 425 |
| H | CNC(=O)C(N)C(=O)OC | CNC(=O)C([NH])C(=O)OC + [H] | 426 |
| vinyl | C=CCNC(=O)C(N)C(=O)OC | C=CCNC(=O)C([NH])C(=O)OC + [H] | 426 |
| phenyl | COC(=O)C(N)C(=O)NCc1ccccc1 | COC(=O)C([NH])C(=O)NCc1ccccc1 + [H] | 427 |
| 4-fluorophenyl | COC(=O)C(N)C(=O)NCc1ccc(F)cc1 | COC(=O)C([NH])C(=O)NCc1ccc(F)cc1 + [H] | 427 |
| ethynyl | C#CCNC(=O)C(N)C(=O)OC | C#CCNC(=O)C([NH])C(=O)OC + [H] | 427 |
| methoxy | COCNC(=O)C(N)C(=O)OC | COCNC(=O)C([NH])C(=O)OC + [H] | 427 |
| methylthio | COC(=O)C(N)C(=O)NCSC | COC(=O)C([NH])C(=O)NCSC + [H] | 428 |
| acetamido | COC(=O)C(N)C(=O)NCNC(C)=O | COC(=O)C([NH])C(=O)NCNC(C)=O + [H] | 428 |
| chloro | COC(=O)C(N)C(=O)NCCl | COC(=O)C([NH])C(=O)NCCl + [H] | 429 |
| bromo | COC(=O)C(N)C(=O)NCBr | COC(=O)C([NH])C(=O)NCBr + [H] | 429 |
| acetyl | COC(=O)C(N)C(=O)NCC(C)=O | COC(=O)C([NH])C(=O)NCC(C)=O + [H] | 431 |

| substituent | molecule | product | bond dissociation enthalpy (kJ/mol) |
| --- | --- | --- | --- |
| dimethylamino | CN(C)c1c[nH]c(C(C)(C)C)n1 | CN(C)c1[c][nH]c(C(C)(C)C)n1 + [H] | 455 |
| phenyl | CC(C)(C)c1nc(-c2ccccc2)c[nH]1 | CC(C)(C)c1nc(-c2ccccc2)[c][nH]1 + [H] | 501 |
| cyclopropyl | CC(C)(C)c1nc(C2CC2)c[nH]1 | CC(C)(C)c1nc(C2CC2)[c][nH]1 + [H] | 503 |
| hydroxymethyl | CC(C)(C)c1nc(CO)c[nH]1 | CC(C)(C)c1nc(CO)[c][nH]1 + [H] | 504 |
| ethynyl | C#Cc1c[nH]c(C(C)(C)C)n1 | C#Cc1[c][nH]c(C(C)(C)C)n1 + [H] | 505 |
| methylthio | CSc1c[nH]c(C(C)(C)C)n1 | CSc1[c][nH]c(C(C)(C)C)n1 + [H] | 507 |
| acetyl | CC(=O)c1c[nH]c(C(C)(C)C)n1 | CC(=O)c1[c][nH]c(C(C)(C)C)n1 + [H] | 507 |
| cyano | CC(C)(C)c1nc(C#N)c[nH]1 | CC(C)(C)c1nc(C#N)[c][nH]1 + [H] | 507 |
| trifluoromethyl | CC(C)(C)c1nc(C(F)(F)F)c[nH]1 | CC(C)(C)c1nc(C(F)(F)F)[c][nH]1 + [H] | 508 |
| bromo | CC(C)(C)c1nc(Br)c[nH]1 | CC(C)(C)c1nc(Br)[c][nH]1 + [H] | 509 |
| fluoro | CC(C)(C)c1nc(F)c[nH]1 | CC(C)(C)c1nc(F)[c][nH]1 + [H] | 511 |
| nitro | CC(C)(C)c1nc([N+](=O)[O-])c[nH]1 | CC(C)(C)c1nc([N+](=O)[O-])[c][nH]1 + [H] | 513 |